Tautomers (calculated, isolated molecules, 298.15 K, ±0.6 kcal/mol):

| tautomer A | tautomer B | ΔH (A to B) (kcal/mol) | ΔG (A to B) (kcal/mol) |
| --- | --- | --- | --- |
| C=CC(OC(=O)CC1CO1)C(=C)C | C=CC(OC(O)=CC1CO1)C(=C)C | 20.5 | 21.0 |
| C=CC(OC(=O)CC1CO1)c1ccc(OC)cc1 | C=CC(OC(O)=CC1CO1)c1ccc(OC)cc1 | 20.8 | 21.5 |
| C=CC(OC(=O)CC=O)N(C)C | C=CC(OC(=O)C=CO)N(C)C | -0.3 | 0.6 |